Isomers of C12H12F3NS, computed (isolated molecules, 298.15 K, ±0.3 kcal/mol)

{"isomer": "C=C[C@@H](S/C=C\\c1ccc(N)cc1)C(F)(F)F", "relative_enthalpy_kcal_per_mol": 0.9}
{"isomer": "C=C[C@@H](S/C=C/c1ccc(N)cc1)C(F)(F)F", "relative_enthalpy_kcal_per_mol": 0.0}